# Bond lengths and angles of O=C(O)N1CCCCC1=O, computed (gas phase, atoms numbered as in the SMILES, hydrogens last)

bond,length (Å)
O1=C2,1.199
C2-O3,1.315
C2-N4,1.435
N4-C5,1.476
C5-C6,1.512
C6-C7,1.516
C7-C8,1.517
C8-C9,1.509
C9=O10,1.230
C9-N4,1.371
O3-H11,0.992
C5-H12,1.085
C5-H13,1.091
C6-H14,1.089
C6-H15,1.092
C7-H16,1.089
C7-H17,1.092
C8-H18,1.093
C8-H19,1.088

angle,value (degrees)
O1-C2-O3,124.2
O1-C2-N4,119.6
O3-C2-N4,116.1
C2-N4-C5,113.4
C2-N4-C9,122.9
C5-N4-C9,123.5
N4-C5-C6,112.6
C5-C6-C7,109.8
C6-C7-C8,108.1
C7-C8-C9,115.3
C8-C9-O10,118.7
C8-C9-N4,119.0
O10-C9-N4,122.3